# Computed enthalpies of homolysis of C#Cc1cccnc1C(=O)OO (gas phase, 298.15 K, some bonds left out, ±2 kJ/mol)

| bond | radicals formed | enthalpy of homolysis (kJ/mol) |
| --- | --- | --- |
| C-C | [C]#C + O=C(OO)c1[c]cccn1 | 576 |
| C-O | C#Cc1cccnc1[C]=O + [O]O | 336 |
| O-O | C#Cc1cccnc1C([O])=O + hydroxyl radical ([OH]) | 183 |
| C-H | [C]#Cc1cccnc1C(=O)OO + hydrogen atom ([H]) | 557 |
| C-H | C#Cc1[c]ccnc1C(=O)OO + hydrogen atom ([H]) | 477 |
| C-H | C#Cc1c[c]cnc1C(=O)OO + hydrogen atom ([H]) | 476 |
| C-H | C#Cc1cc[c]nc1C(=O)OO + hydrogen atom ([H]) | 453 |
| O-H | C#Cc1cccnc1C(=O)O[O] + hydrogen atom ([H]) | 406 |